**Electron affinities of radicals, calculated (isolated molecules, 298.15 K, machine-learned potential, ±0.4 kcal/mol)**

{"radical": "CB[S]", "anion": "CB[S-]", "electron_affinity_kcal_per_mol": 55.8}